Calculated conformers of C[C@@H](c1ccccc1)[C@H]1CC[C@@H](SCc2cncs2)C1 (gas phase, atoms numbered as in the SMILES, hydrogens last, ±0.4 kJ/mol)

| conformer | shape | ΔE (kJ/mol) |
| --- | --- | --- |
| 1 | C1-C2-C3-C4 62°; C1-C2-C9-C10 64°; C11-C12-S13-C14 -160°; C12-S13-C14-C15 -55°; S13-C14-C15-C16 114° | 0.00 |
| 2 | C1-C2-C3-C4 38°; C1-C2-C9-C10 170°; C11-C12-S13-C14 77°; C12-S13-C14-C15 -62°; S13-C14-C15-C16 116° | 2.01 |
| 3 | C1-C2-C3-C4 65°; C1-C2-C9-C10 62°; C11-C12-S13-C14 -160°; C12-S13-C14-C15 -63°; S13-C14-C15-C16 109° | 3.83 |
| 4 | C1-C2-C3-C4 61°; C1-C2-C9-C10 63°; C11-C12-S13-C14 56°; C12-S13-C14-C15 76°; S13-C14-C15-C16 -132° | 5.06 |
| 5 | C1-C2-C3-C4 -122°; C1-C2-C9-C10 60°; C11-C12-S13-C14 -61°; C12-S13-C14-C15 -58°; S13-C14-C15-C16 125° | 5.53 |